**Isomers, computed (isolated molecules, 298.15 K)**

C8H16NOP (±0.009 eV)

| isomer | relative enthalpy (eV) |
| --- | --- |
| CN(/C=C/P(C)C)C[C@@H]1CO1 | 0.000 |
| CN(/C=C\P(C)C)C[C@@H]1CO1 | 0.151 |

C9H20N4O3 (±0.03 eV)

| isomer | relative enthalpy (eV) |
| --- | --- |
| CN[C@]1(OC)[C@H](CC(N)=O)NCNC[C@@H]1O | 0.000 |
| C[C@@H]1[C@@H](C[C@@H](NN)NO)CCC[C@H]1[N+](=O)[O-] | 4.056 |

C9H6F3NO2S (±0.03 eV)

| isomer | relative enthalpy (eV) |
| --- | --- |
| CS(=O)(=O)c1ccc(C#N)c(C(F)(F)F)c1 | 0.000 |
| CS(=O)(=O)c1cccc(C#N)c1C(F)(F)F | 0.359 |